## Calculated conformers of CN[C@@H](/C(=N/O)C(=O)OC)S(=O)(=O)c1cnc(NO)nn1 (isolated molecules, atoms numbered as in the SMILES, hydrogens last, ±0.1 kcal/mol)

conformer: shape, ΔE (kcal/mol)
1: C1-N2-C3-C4 177°; N2-C3-C4-N5 23°; C4-N5-O6-H27 175°; C3-C4-C7-O8 48°; C4-C7-O9-C10 176°; hydrogen bond O19-H···N20 1.97 Å, 0.00
2: C1-N2-C3-C4 78°; N2-C3-C4-N5 12°; C4-N5-O6-H27 179°; C3-C4-C7-O8 -139°; C4-C7-O9-C10 -174°; hydrogen bond O19-H···N20 1.97 Å, 0.25
3: C1-N2-C3-C4 177°; N2-C3-C4-N5 29°; C4-N5-O6-H27 177°; C3-C4-C7-O8 -130°; C4-C7-O9-C10 -175°; hydrogen bond O19-H···N16 2.01 Å, 0.46
4: C1-N2-C3-C4 179°; N2-C3-C4-N5 20°; C4-N5-O6-H27 176°; C3-C4-C7-O8 -134°; C4-C7-O9-C10 -174°, 0.93
5: C1-N2-C3-C4 74°; N2-C3-C4-N5 -112°; C4-N5-O6-H27 179°; C3-C4-C7-O8 121°; C4-C7-O9-C10 174°; hydrogen bond O19-H···N20 1.97 Å, 1.25